Reaction energies (computed, isolated molecules, 298.15 K, ±0.5 to 1 kcal/mol):

reaction: reaction enthalpy (kcal/mol)
- CC1CCSC1C(C)c1ccnnc1P(C)C + chlorine (ClCl) → CC1CCSC1C(C)c1cc(Cl)nnc1P(C)C + hydrogen chloride (Cl): -29.9
- CC1CCSC1C(C)c1ccnnc1P(C)C + nitric acid (O[N+](=O)[O-]) → CC1CCSC1C(C)c1c([N+](=O)[O-])cnnc1P(C)C + water (O): -22.8
- CC1CCSC1C(C)c1ccnnc1P(C)C + chlorine (ClCl) → CC1CC(Cl)SC1C(C)c1ccnnc1P(C)C + hydrogen chloride (Cl): -28.6
- CC1CCSC1C(C)c1ccnnc1P(C)C + chlorine (ClCl) → CC1CCSC1C(C)c1c(Cl)cnnc1P(C)C + hydrogen chloride (Cl): -26.7
- CC1CCSC1C(C)c1ccnnc1P(C)C + methane (C) → CCC1SCCC1C + Cc1ccnnc1P(C)C: 4.5
- CC1CCSC1C(C)c1ccnnc1P(C)C + nitric acid (O[N+](=O)[O-]) → CC1CCSC1C(C)c1cc([N+](=O)[O-])nnc1P(C)C + water (O): -26.1
- CC1CCSC1C(C)c1ccnnc1P(C)C + hydrogen peroxide (OO) → CC1CCS(=O)C1C(C)c1ccnnc1P(C)C + water (O): -49.6
- CC1CCSC1C(C)c1ccnnc1P(C)C + chlorine (ClCl) → CC(c1ccnnc1P(C)C)C1SCCC1CCl + hydrogen chloride (Cl): -28.4
- CC1CCSC1Cl + chlorine (ClCl) → CC1CCSC1(Cl)Cl + hydrogen chloride (Cl): -25.3
- CC1CCSC1Cl → CC1=CSCC1 + hydrogen chloride (Cl): 11.5
- CC1CCSC1Cl + hydrogen peroxide (OO) → CC1CCS(=O)C1Cl + water (O): -50.5
- CC1CCSC1Cl + water (O) → CC1CCSC1O + hydrogen chloride (Cl): 2.5
- CC1CCSC1Cl + chlorine (ClCl) → CC1C(Cl)CSC1Cl + hydrogen chloride (Cl): -29.7
- CC1CCSCC1 + hydrogen peroxide (OO) → CC1CCS(=O)CC1 + water (O): -53.0
- CC1CCSCC1 + chlorine (ClCl) → CC1CCSC(Cl)C1 + hydrogen chloride (Cl): -30.0
- CC1CCSCC1 + chlorine (ClCl) → CC1(Cl)CCSCC1 + hydrogen chloride (Cl): -33.8
- CC1CCSCC1NNC#N + chlorine (ClCl) → CC1C(Cl)CSCC1NNC#N + hydrogen chloride (Cl): -29.7
- CC1CCSCC1NNC#N + chlorine (ClCl) → CC1(Cl)CCSCC1NNC#N + hydrogen chloride (Cl): -31.9
- CC1CCSCC1NNC#N + water (O) → CC1CCSCC1NNC(N)=O: -34.5
- CC1CCSCC1NNC#N + hydrogen peroxide (OO) → CC1CCS(=O)CC1NNC#N + water (O): -53.8
- CC1CCc2nnoc2C1(Cl)N(C)C + chlorine (ClCl) → CC1C(Cl)Cc2nnoc2C1(Cl)N(C)C + hydrogen chloride (Cl): -29.7
- CC1CCc2nnoc2C1(Cl)N(C)C + chlorine (ClCl) → CN(C)C1(Cl)c2onnc2CCC1(C)Cl + hydrogen chloride (Cl): -24.2
- CC1CCc2nnoc2C1(Cl)N(C)C + water (O) → CC1CCc2nnoc2C1(O)N(C)C + hydrogen chloride (Cl): 3.3
- CC1CCc2nnoc2C1(Cl)N(C)C → CC1=C(N(C)C)c2onnc2CC1 + hydrogen chloride (Cl): 12.4
- CC1CNC(C#N)O1 + methane (C) → hydrogen cyanide (C#N) + CC1CNC(C)O1: 2.2
- CC1CNC(C#N)O1 + chlorine (ClCl) → CC1OC(C#N)NC1Cl + hydrogen chloride (Cl): -30.2
- CC1CNC(C#N)O1 + chlorine (ClCl) → N#CC1NCC(CCl)O1 + hydrogen chloride (Cl): -28.3
- CC1CNC(C#N)O1 + water (O) → CC1CNC(C(N)=O)O1: -22.2
- CC1CNC1N(C)C + chlorine (ClCl) → CC1CNC1N(C)CCl + hydrogen chloride (Cl): -35.2
- CC1CNC1N(C)C + chlorine (ClCl) → CC1C(Cl)NC1N(C)C + hydrogen chloride (Cl): -35.0
- CC1CNC1[N+](=O)[O-] + 3 hydrogen ([H][H]) → CC1CNC1N + 2 water (O): -105.3
- CC1CNC1[N+](=O)[O-] + chlorine (ClCl) → O=[N+]([O-])C1NCC1CCl + hydrogen chloride (Cl): -27.0
- CC1CNC1[N+](=O)[O-] + chlorine (ClCl) → CC1C(Cl)NC1[N+](=O)[O-] + hydrogen chloride (Cl): -31.9
- CC1CNC2CCSCC12C(F)F + hydrogen peroxide (OO) → CC1CNC2CCS(=O)CC12C(F)F + water (O): -53.3
- CC1CNC2CCSCC12C(F)F + chlorine (ClCl) → CC1C(Cl)NC2CCSCC21C(F)F + hydrogen chloride (Cl): -31.8
- CC1CNC2CCSCC12C(F)F + methane (C) → CC1CNC2CCSCC12C + FCF: 7.5
- CC1CNC2CCSCC12C(F)F + chlorine (ClCl) → CC1CNC2CCSC(Cl)C12C(F)F + hydrogen chloride (Cl): -21.4
- CC1CNC2NCCC12 + chlorine (ClCl) → CC1CNC2NCC(Cl)C12 + hydrogen chloride (Cl): -31.8
- CC1CNC2NCCC12 + chlorine (ClCl) → CC1CNC2NCCC12Cl + hydrogen chloride (Cl): -31.5